Calculated conformers (gas phase, atoms numbered as in the SMILES, hydrogens last, from a machine-learned potential, ±0.1 kcal/mol)

Cc1cncc(C(C)C)c1

{"conformer": "1", "shape": "C5-C6-C7-C8 -118°", "delta_e_kcal_per_mol": 0.00}
{"conformer": "2", "shape": "C5-C6-C7-C8 63°", "delta_e_kcal_per_mol": 0.37}

COP(OC)OCc1ccc(C)cc1

{"conformer": "1", "shape": "C1-O2-P3-O4 -74°; O2-P3-O4-C5 175°; O2-P3-O6-C7 54°; P3-O6-C7-C8 95°; O6-C7-C8-C9 -121°", "delta_e_kcal_per_mol": 0.00}
{"conformer": "2", "shape": "C1-O2-P3-O4 -72°; O2-P3-O4-C5 175°; O2-P3-O6-C7 54°; P3-O6-C7-C8 95°; O6-C7-C8-C9 -121°", "delta_e_kcal_per_mol": 0.01}
{"conformer": "3", "shape": "C1-O2-P3-O4 177°; O2-P3-O4-C5 -51°; O2-P3-O6-C7 -130°; P3-O6-C7-C8 90°; O6-C7-C8-C9 -104°", "delta_e_kcal_per_mol": 0.49}
{"conformer": "4", "shape": "C1-O2-P3-O4 46°; O2-P3-O4-C5 -176°; O2-P3-O6-C7 -88°; P3-O6-C7-C8 -144°; O6-C7-C8-C9 -141°", "delta_e_kcal_per_mol": 0.88}
{"conformer": "5", "shape": "C1-O2-P3-O4 54°; O2-P3-O4-C5 86°; O2-P3-O6-C7 177°; P3-O6-C7-C8 159°; O6-C7-C8-C9 128°", "delta_e_kcal_per_mol": 0.98}

CC#CC[C@H](F)c1ccccc1

{"conformer": "1", "shape": "C3-C4-C5-F6 -175°; C4-C5-C7-C8 -93°", "delta_e_kcal_per_mol": 0.00}
{"conformer": "2", "shape": "C3-C4-C5-F6 -174°; C4-C5-C7-C8 81°", "delta_e_kcal_per_mol": 0.00}
{"conformer": "3", "shape": "C3-C4-C5-F6 -63°; C4-C5-C7-C8 94°", "delta_e_kcal_per_mol": 0.70}
{"conformer": "4", "shape": "C3-C4-C5-F6 67°; C4-C5-C7-C8 -83°", "delta_e_kcal_per_mol": 0.78}

FC(F)c1ccc(Cl)s1

{"conformer": "1", "shape": "F1-C2-C4-C5 -121°", "delta_e_kcal_per_mol": 0.00}
{"conformer": "2", "shape": "F1-C2-C4-C5 -14°", "delta_e_kcal_per_mol": 0.58}